Computed conformers (isolated molecules, atoms numbered as in the SMILES, hydrogens last, ±0.1 kcal/mol)

**CCOC(=O)/C=C\c1cccs1**

conformer: shape, relative energy (kcal/mol)
- 1: C1-C2-O3-C4 -179°; C2-O3-C4-O5 0°; O3-C4-C6-C7 -178°; C6-C7-C8-C9 -2°, 0.00
- 2: C1-C2-O3-C4 -83°; C2-O3-C4-O5 0°; O3-C4-C6-C7 179°; C6-C7-C8-C9 -1°, 0.11
- 3: C1-C2-O3-C4 80°; C2-O3-C4-O5 1°; O3-C4-C6-C7 172°; C6-C7-C8-C9 4°, 0.18

**CCOC(=O)/C=C/c1ccncc1**

- 1: C1-C2-O3-C4 -180°; C2-O3-C4-O5 0°; O3-C4-C6-C7 180°; C6-C7-C8-C9 176°, 0.00
- 2: C1-C2-O3-C4 -82°; C2-O3-C4-O5 -1°; O3-C4-C6-C7 -179°; C6-C7-C8-C9 -174°, 0.08
- 3: C1-C2-O3-C4 180°; C2-O3-C4-O5 0°; O3-C4-C6-C7 0°; C6-C7-C8-C9 178°, 0.64
- 4: C1-C2-O3-C4 -82°; C2-O3-C4-O5 0°; O3-C4-C6-C7 -1°; C6-C7-C8-C9 4°, 0.75

**CCOC(=O)/C=C\c1ccncc1**

- 1: C1-C2-O3-C4 -180°; C2-O3-C4-O5 0°; O3-C4-C6-C7 -178°; C6-C7-C8-C9 148°, 0.00
- 2: C1-C2-O3-C4 83°; C2-O3-C4-O5 1°; O3-C4-C6-C7 178°; C6-C7-C8-C9 38°, 0.09
- 3: C1-C2-O3-C4 83°; C2-O3-C4-O5 1°; O3-C4-C6-C7 -180°; C6-C7-C8-C9 147°, 0.12
- 4: C1-C2-O3-C4 175°; C2-O3-C4-O5 6°; O3-C4-C6-C7 39°; C6-C7-C8-C9 46°, 0.14
- 5: C1-C2-O3-C4 -175°; C2-O3-C4-O5 -3°; O3-C4-C6-C7 -32°; C6-C7-C8-C9 137°, 0.23

**CN(C)/C=C\C(=O)OCC(N)=O**

- 1: C1-N2-C4-C5 -15°; C4-C5-C6-O7 -13°; C5-C6-O8-C9 175°; C6-O8-C9-C10 177°; O8-C9-C10-N11 -1°, 0.00
- 2: C1-N2-C4-C5 -15°; C4-C5-C6-O7 -12°; C5-C6-O8-C9 178°; C6-O8-C9-C10 90°; O8-C9-C10-N11 6°, 0.08
- 3: C1-N2-C4-C5 -166°; C4-C5-C6-O7 9°; C5-C6-O8-C9 -175°; C6-O8-C9-C10 85°; O8-C9-C10-N11 11°, 0.34
- 4: C1-N2-C4-C5 -14°; C4-C5-C6-O7 161°; C5-C6-O8-C9 -180°; C6-O8-C9-C10 -86°; O8-C9-C10-N11 65°; hydrogen bond N11-H···O7 2.05 Å, 1.54

**CN(C)/C=C/C(=O)OCCCO**

- 1: C1-N2-C4-C5 -6°; C4-C5-C6-O7 -1°; C5-C6-O8-C9 178°; C6-O8-C9-C10 96°; O8-C9-C10-C11 -65°; hydrogen bond O12-H···O7 1.93 Å, 0.00
- 2: C1-N2-C4-C5 7°; C4-C5-C6-O7 -1°; C5-C6-O8-C9 -180°; C6-O8-C9-C10 -175°; O8-C9-C10-C11 -60°, 3.12
- 3: C1-N2-C4-C5 -162°; C4-C5-C6-O7 -2°; C5-C6-O8-C9 -179°; C6-O8-C9-C10 87°; O8-C9-C10-C11 62°, 3.51
- 4: C1-N2-C4-C5 -161°; C4-C5-C6-O7 0°; C5-C6-O8-C9 179°; C6-O8-C9-C10 -82°; O8-C9-C10-C11 -61°, 4.05
- 5: C1-N2-C4-C5 -161°; C4-C5-C6-O7 179°; C5-C6-O8-C9 -176°; C6-O8-C9-C10 85°; O8-C9-C10-C11 61°, 4.41

**CN(C)/C=C/C(=O)OCCl**

- 1: C1-N2-C4-C5 164°; C4-C5-C6-O7 0°; C5-C6-O8-C9 -176°; C6-O8-C9-Cl10 87°, 0.00
- 2: C1-N2-C4-C5 -161°; C4-C5-C6-O7 -175°; C5-C6-O8-C9 -173°; C6-O8-C9-Cl10 87°, 0.78
- 3: C1-N2-C4-C5 163°; C4-C5-C6-O7 0°; C5-C6-O8-C9 180°; C6-O8-C9-Cl10 -178°, 1.78
- 4: C1-N2-C4-C5 162°; C4-C5-C6-O7 179°; C5-C6-O8-C9 178°; C6-O8-C9-Cl10 -175°, 2.37